# Conformers of NCO/N=C(\OC(F)(F)F)c1nnon1, calculated (isolated molecules, atoms numbered as in the SMILES, hydrogens last, ±0.1 kcal/mol)

conformer,shape,relative energy (kcal/mol)
1,H16-N1-C2-O3 -58°; N1-C2-O3-N4 -68°; C2-O3-N4-C5 177°; N4-C5-O6-C7 -95°; C5-O6-C7-F8 -60°,0.00
2,H16-N1-C2-O3 58°; N1-C2-O3-N4 68°; C2-O3-N4-C5 -178°; N4-C5-O6-C7 102°; C5-O6-C7-F8 62°,0.69
3,H16-N1-C2-O3 -62°; N1-C2-O3-N4 178°; C2-O3-N4-C5 -180°; N4-C5-O6-C7 95°; C5-O6-C7-F8 -180°,1.21
4,H16-N1-C2-O3 62°; N1-C2-O3-N4 179°; C2-O3-N4-C5 -180°; N4-C5-O6-C7 102°; C5-O6-C7-F8 62°,1.90
5,H16-N1-C2-O3 62°; N1-C2-O3-N4 -176°; C2-O3-N4-C5 -177°; N4-C5-O6-C7 65°; C5-O6-C7-F8 -109°,2.30